## Tautomers, calculated (gas phase, 298.15 K, ±0.4 kcal/mol)

| tautomer A | tautomer B | ΔH (A to B) (kcal/mol) | ΔG (A to B) (kcal/mol) |
| --- | --- | --- | --- |
| CP(C)(=O)CC=C(O)O | CP(C)(=O)CCC(=O)O | -16.9 | -16.9 |
| C=C(O)CS(N)(=O)=O | CC(=O)CS(N)(=O)=O | -9.9 | -10.6 |
| CC(O)=CS(N)(=O)=O | CC(=O)CS(N)(=O)=O | -4.3 | -4.6 |
| NS(=O)(=O)C=C(O)O | NS(=O)(=O)CC(=O)O | -14.5 | -14.8 |
| NS(=O)(=O)CC=C(O)O | NS(=O)(=O)CCC(=O)O | -19.3 | -19.6 |